**Conformers (calculated, isolated molecules, atoms numbered as in the SMILES, hydrogens last, ±0.1 kcal/mol)**

CC(=O)C/C=C/C=C\S:

conformer: shape, energy above the lowest (kcal/mol)
1: C1-C2-C4-C5 -166°; C2-C4-C5-C6 129°; C5-C6-C7-C8 -179°; C7-C8-S9-H19 -176°, 0.00
2: C1-C2-C4-C5 45°; C2-C4-C5-C6 110°; C5-C6-C7-C8 179°; C7-C8-S9-H19 -178°, 0.58
3: C1-C2-C4-C5 84°; C2-C4-C5-C6 -115°; C5-C6-C7-C8 177°; C7-C8-S9-H19 -9°, 0.62
4: C1-C2-C4-C5 -166°; C2-C4-C5-C6 129°; C5-C6-C7-C8 -176°; C7-C8-S9-H19 7°, 0.72
5: C1-C2-C4-C5 69°; C2-C4-C5-C6 104°; C5-C6-C7-C8 178°; C7-C8-S9-H19 -8°, 1.25

CC(=O)C/C=C\C=C/S:

1: C1-C2-C4-C5 -81°; C2-C4-C5-C6 104°; C5-C6-C7-C8 -177°; C7-C8-S9-H19 -177°, 0.00
2: C1-C2-C4-C5 67°; C2-C4-C5-C6 76°; C5-C6-C7-C8 177°; C7-C8-S9-H19 173°, 0.10
3: C1-C2-C4-C5 -177°; C2-C4-C5-C6 -120°; C5-C6-C7-C8 58°; C7-C8-S9-H19 6°, 0.22
4: C1-C2-C4-C5 67°; C2-C4-C5-C6 79°; C5-C6-C7-C8 175°; C7-C8-S9-H19 -8°, 0.81